Calculated enthalpies of isomers (gas phase, 298.15 K)

C10H12O2 (±0.02 eV)

{"isomer": "C=C(CO/C=C\\C#CC)C(C)=O", "enthalpy_above_the_lowest_of_these_ev": 3.412}
{"isomer": "C=C(C#CC)CO/C=C/C(C)=O", "enthalpy_above_the_lowest_of_these_ev": 3.363}
{"isomer": "CC(=O)OCCc1ccccc1", "enthalpy_above_the_lowest_of_these_ev": 0.000}

C7H12OSi2 (±0.02 eV)

{"isomer": "[SiH3][SiH2]COc1ccccc1", "enthalpy_above_the_lowest_of_these_ev": 1.318}
{"isomer": "[SiH3][SiH2]OCc1ccccc1", "enthalpy_above_the_lowest_of_these_ev": 0.000}

C3H6N2O (±0.013 eV)

{"isomer": "CN(C)C#[N+][O-]", "enthalpy_above_the_lowest_of_these_ev": 3.893}
{"isomer": "COC(C)=[N+]=[N-]", "enthalpy_above_the_lowest_of_these_ev": 3.034}
{"isomer": "N[C@@H]1CN1C=O", "enthalpy_above_the_lowest_of_these_ev": 1.658}
{"isomer": "N=C=NCCO", "enthalpy_above_the_lowest_of_these_ev": 1.420}
{"isomer": "C=NC(=O)CN", "enthalpy_above_the_lowest_of_these_ev": 1.209}
{"isomer": "C=NCC(N)=O", "enthalpy_above_the_lowest_of_these_ev": 0.606}
{"isomer": "C=CNC(N)=O", "enthalpy_above_the_lowest_of_these_ev": 0.147}
{"isomer": "N/C=C\\C(N)=O", "enthalpy_above_the_lowest_of_these_ev": 0.000}

C9H14BrN3O3 (±0.011 eV)

{"isomer": "NC(=O)[C@@]1(Br)CC[C@@H]2[C@@H](C1)NCN2C(=O)O", "enthalpy_above_the_lowest_of_these_ev": 0.192}
{"isomer": "NC(=O)[C@@]1(Br)CC[C@H]2[C@H](C1)NCN2C(=O)O", "enthalpy_above_the_lowest_of_these_ev": 0.080}
{"isomer": "NC(=O)[C@@]1(Br)CC[C@H]2[C@@H](C1)NCN2C(=O)O", "enthalpy_above_the_lowest_of_these_ev": 0.002}
{"isomer": "NC(=O)[C@@]1(Br)CC[C@@H]2[C@H](C1)NCN2C(=O)O", "enthalpy_above_the_lowest_of_these_ev": 0.000}

C8H14O2S (±0.009 eV)

{"isomer": "C=C[C@@H]1CC[C@@H](S(C)(=O)=O)C1", "enthalpy_above_the_lowest_of_these_ev": 0.007}
{"isomer": "C=C[C@@H]1CC[C@H](S(C)(=O)=O)C1", "enthalpy_above_the_lowest_of_these_ev": 0.000}

C17H33N3O3S (±0.015 eV)

{"isomer": "CC(C)[C@@H]1CCC[C@@](S)(OC(=O)N[C@H]2CC[C@@H](NN)C2)[C@@H]1CCO", "enthalpy_above_the_lowest_of_these_ev": 0.157}
{"isomer": "CC(C)[C@@H]1CCC[C@](S)(OC(=O)N[C@@H]2CC[C@@H](NN)C2)[C@H]1CCO", "enthalpy_above_the_lowest_of_these_ev": 0.111}
{"isomer": "CC(C)[C@@H]1CCC[C@@](S)(OC(=O)N[C@H]2CC[C@H](NN)C2)[C@H]1CCO", "enthalpy_above_the_lowest_of_these_ev": 0.009}
{"isomer": "CC(C)[C@@H]1CCC[C@@](S)(OC(=O)N[C@@H]2CC[C@H](NN)C2)[C@@H]1CCO", "enthalpy_above_the_lowest_of_these_ev": 0.000}

C4H5NO3 (±0.008 eV)

{"isomer": "O=C[C@@H]1N[C@@H]1C(=O)O", "enthalpy_above_the_lowest_of_these_ev": 0.082}
{"isomer": "O=C[C@@H]1N[C@H]1C(=O)O", "enthalpy_above_the_lowest_of_these_ev": 0.000}

C14H14N4O2S (±0.04 eV)

{"isomer": "NCC(=O)[C@@H]1C[C@H](C#Cc2nccc3snnc23)CCO1", "enthalpy_above_the_lowest_of_these_ev": 2.935}
{"isomer": "NS(=O)(=O)c1[nH]ncc1CNc1ccc2ccccc2c1", "enthalpy_above_the_lowest_of_these_ev": 0.475}
{"isomer": "C[C@@H](c1ncn[nH]1)c1ccc(S(N)(=O)=O)c2ccccc12", "enthalpy_above_the_lowest_of_these_ev": 0.000}